# Calculated conformers of N[C@H](Cl)C(=O)NCBr (gas phase, atoms numbered as in the SMILES, hydrogens last, machine-learned potential, ±0.4 kJ/mol)

conformer: shape, ΔE (kJ/mol)
- 1: H9-N1-C2-Cl3 76°; N1-C2-C4-O5 24°; C2-C4-N6-C7 178°; C4-N6-C7-Br8 -94°, 0.00
- 2: H9-N1-C2-Cl3 62°; N1-C2-C4-O5 -97°; C2-C4-N6-C7 177°; C4-N6-C7-Br8 -85°, 4.57
- 3: H9-N1-C2-Cl3 -164°; N1-C2-C4-O5 -24°; C2-C4-N6-C7 -178°; C4-N6-C7-Br8 86°, 12.64
- 4: H9-N1-C2-Cl3 75°; N1-C2-C4-O5 23°; C2-C4-N6-C7 -19°; C4-N6-C7-Br8 -97°, 12.78
- 5: H9-N1-C2-Cl3 -62°; N1-C2-C4-O5 -112°; C2-C4-N6-C7 -4°; C4-N6-C7-Br8 -91°, 17.41